Calculated electron affinities of radicals (gas phase, 298.15 K, ±0.5 kcal/mol):

| radical | anion | electron affinity (kcal/mol) |
| --- | --- | --- |
| COCN(C)C(=O)[CH]Cl | COCN(C)C(=O)[CH-]Cl | 46.1 |
| COCN(C)C(=O)[CH]N | COCN(C)C(=O)[CH-]N | 25.1 |
| COCN(C)C(=O)C[NH] | COCN(C)C(=O)C[NH-] | 30.8 |
| COCN(C)C(=O)[CH]NC(C)=O | COCN(C)C(=O)[CH-]NC(C)=O | 40.2 |
| COCN(C)C(=O)C[N]C(C)=O | COCN(C)C(=O)C[N-]C(C)=O | 73.2 |
| [CH2]C(=O)NCC(=O)N(C)COC | [CH2-]C(=O)NCC(=O)N(C)COC | 44.4 |